**Tautomeric equilibria, computed (gas phase, 298.15 K, machine-learned potential, ±0.03 eV)**

tautomer A: tautomer B, ΔH (A to B) (eV), ΔG (A to B) (eV)
CC(C)(C)C1C=C(O)N(c2ccccc2)C1: CC(C)(C)C1CC(=O)N(c2ccccc2)C1, -1.165, -1.161